## Bond dissociation enthalpies, calculated (isolated molecules, 298.15 K, from a machine-learned potential, ±0.5 kcal/mol)

### CC#CCC(C=O)C(=O)O

bond	radicals formed	bond dissociation enthalpy (kcal/mol)
C-C	methyl radical, [CH3] + [C]#CCC(C=O)C(=O)O	125.7
C-C	[C]#CC + [CH2]C(C=O)C(=O)O	124.6
C-C	[CH2]C#CC + O=C[CH]C(=O)O	68.2
C-C	CC#CC[CH]C(=O)O + formyl radical, [CH]=O	75.1
C-C	CC#CC[CH]C=O + O=[C]O	81.0
C-O	CC#CCC([C]=O)C=O + hydroxyl radical, [OH]	108.9
C-H	[CH2]C#CCC(C=O)C(=O)O + hydrogen atom, [H]	91.1
C-H	CC#C[CH]C(C=O)C(=O)O + hydrogen atom, [H]	89.4
C-H	CC#CC[C](C=O)C(=O)O + hydrogen atom, [H]	86.2
C-H	CC#CCC([C]=O)C(=O)O + hydrogen atom, [H]	90.4
O-H	CC#CCC(C=O)C([O])=O + hydrogen atom, [H]	110.5

### CC#CCC(C=O)[Si](C)(C)C

bond	radicals formed	bond dissociation enthalpy (kcal/mol)
C-C	methyl radical, [CH3] + [C]#CCC(C=O)[Si](C)(C)C	125.7
C-C	[C]#CC + [CH2]C(C=O)[Si](C)(C)C	121.5
C-C	[CH2]C#CC + C[Si](C)(C)[CH]C=O	69.8
C-C	CC#CC[CH][Si](C)(C)C + formyl radical, [CH]=O	82.7
C-Si	CC#CC[CH]C=O + C[Si](C)C	83.1
C-Si	CC#CCC(C=O)[Si](C)C + methyl radical, [CH3]	92.5
C-H	[CH2]C#CCC(C=O)[Si](C)(C)C + hydrogen atom, [H]	90.8
C-H	CC#C[CH]C(C=O)[Si](C)(C)C + hydrogen atom, [H]	85.8
C-H	CC#CC[C](C=O)[Si](C)(C)C + hydrogen atom, [H]	90.4
C-H	CC#CCC([C]=O)[Si](C)(C)C + hydrogen atom, [H]	88.8
C-H	[CH2][Si](C)(C)C(C=O)CC#CC + hydrogen atom, [H]	101.1

### CC#CCC(Cl)C=O

bond	radicals formed	bond dissociation enthalpy (kcal/mol)
C-C	methyl radical, [CH3] + [C]#CCC(Cl)C=O	126.3
C-C	[C]#CC + [CH2]C(Cl)C=O	123.6
C-C	[CH2]C#CC + O=C[CH]Cl	67.4
C-Cl	CC#CC[CH]C=O + chlorine atom, [Cl]	73.9
C-C	CC#CC[CH]Cl + formyl radical, [CH]=O	79.7
C-H	[CH2]C#CCC(Cl)C=O + hydrogen atom, [H]	91.4
C-H	CC#C[CH]C(Cl)C=O + hydrogen atom, [H]	88.7
C-H	CC#CC[C](Cl)C=O + hydrogen atom, [H]	86.8
C-H	CC#CCC(Cl)[C]=O + hydrogen atom, [H]	90.5

### CC#CCC(N)C=O

bond	radicals formed	bond dissociation enthalpy (kcal/mol)
C-C	methyl radical, [CH3] + [C]#CCC(N)C=O	125.8
C-C	[C]#CC + [CH2]C(N)C=O	125.2
C-C	[CH2]C#CC + N[CH]C=O	54.1
C-N	CC#CC[CH]C=O + amino radical, [NH2]	78.8
C-C	CC#CC[CH]N + formyl radical, [CH]=O	76.9
C-H	[CH2]C#CCC(N)C=O + hydrogen atom, [H]	91.3
C-H	CC#C[CH]C(N)C=O + hydrogen atom, [H]	89.1
C-H	CC#CC[C](N)C=O + hydrogen atom, [H]	73.8
N-H	CC#CCC([NH])C=O + hydrogen atom, [H]	101.6
C-H	CC#CCC(N)[C]=O + hydrogen atom, [H]	88.8

### CC#CCCC=O

bond	radicals formed	bond dissociation enthalpy (kcal/mol)
C-C	methyl radical, [CH3] + [C]#CCCC=O	125.4
C-C	[C]#CC + [CH2]CC=O	124.1
C-C	[CH2]C#CC + [CH2]C=O	71.5
C-C	[CH2]CC#CC + formyl radical, [CH]=O	84.6
C-H	[CH2]C#CCCC=O + hydrogen atom, [H]	91.0
C-H	CC#C[CH]CC=O + hydrogen atom, [H]	89.3
C-H	CC#CC[CH]C=O + hydrogen atom, [H]	91.8
C-H	CC#CCC[C]=O + hydrogen atom, [H]	89.4

### CC(=O)C(C)C=O

bond	radicals formed	bond dissociation enthalpy (kcal/mol)
C-C	methyl radical, [CH3] + CC([C]=O)C=O	84.8
C-C	acetyl radical, C[C]=O + C[CH]C=O	71.4
C-C	CC(=O)[CH]C=O + methyl radical, [CH3]	79.4
C-C	C[CH]C(C)=O + formyl radical, [CH]=O	72.8
C-H	[CH2]C(=O)C(C)C=O + hydrogen atom, [H]	96.2
C-H	C[C](C=O)C(C)=O + hydrogen atom, [H]	85.3
C-H	[CH2]C(C=O)C(C)=O + hydrogen atom, [H]	102.5
C-H	CC(=O)C(C)[C]=O + hydrogen atom, [H]	89.1

### CC(=O)C(C=O)CCCO

bond	radicals formed	bond dissociation enthalpy (kcal/mol)
C-C	methyl radical, [CH3] + O=[C]C(C=O)CCCO	85.5
C-C	acetyl radical, C[C]=O + O=C[CH]CCCO	70.5
C-C	CC(=O)[CH]CCCO + formyl radical, [CH]=O	71.4
C-C	CC(=O)[CH]C=O + [CH2]CCO	80.7
C-C	[CH2]C(C=O)C(C)=O + [CH2]CO	91.9
C-C	[CH2]CC(C=O)C(C)=O + [CH2]O	87.9
C-O	[CH2]CCC(C=O)C(C)=O + hydroxyl radical, [OH]	96.0
C-H	[CH2]C(=O)C(C=O)CCCO + hydrogen atom, [H]	97.6
C-H	CC(=O)[C](C=O)CCCO + hydrogen atom, [H]	87.1
C-H	CC(=O)C([C]=O)CCCO + hydrogen atom, [H]	89.0
C-H	CC(=O)C([CH]CCO)C=O + hydrogen atom, [H]	98.9
C-H	CC(=O)C(C=O)C[CH]CO + hydrogen atom, [H]	99.8
C-H	CC(=O)C(C=O)CC[CH]O + hydrogen atom, [H]	94.6
O-H	CC(=O)C(C=O)CCC[O] + hydrogen atom, [H]	107.0

### CC(=O)C(C=O)CO

bond	radicals formed	bond dissociation enthalpy (kcal/mol)
C-C	methyl radical, [CH3] + O=[C]C(C=O)CO	86.0
C-C	acetyl radical, C[C]=O + O=C[CH]CO	74.2
C-C	CC(=O)[CH]CO + formyl radical, [CH]=O	75.1
C-C	CC(=O)[CH]C=O + [CH2]O	77.9
C-O	[CH2]C(C=O)C(C)=O + hydroxyl radical, [OH]	96.8
C-H	[CH2]C(=O)C(C=O)CO + hydrogen atom, [H]	96.3
C-H	CC(=O)[C](C=O)CO + hydrogen atom, [H]	89.1
C-H	CC(=O)C([C]=O)CO + hydrogen atom, [H]	89.5
C-H	CC(=O)C([CH]O)C=O + hydrogen atom, [H]	94.3
O-H	CC(=O)C(C=O)C[O] + hydrogen atom, [H]	108.1